Calculated isomers (gas phase, 298.15 K):

**C5H13N (±0.3 kcal/mol)**

isomer	relative enthalpy (kcal/mol)
CC(C)N(C)C	15.5
CC[C@@H](C)CN	5.0
CCC[C@@H](C)N	2.8
CCC(C)(C)N	0.0

**C8H14ClOPS2 (±0.2 kcal/mol)**

isomer	relative enthalpy (kcal/mol)
CP(C)[C@@]1(Cl)C[C@H]2[C@@H](S)SCO[C@@H]21	5.6
CP(C)[C@@]1(Cl)C[C@@H]2[C@H](S)SCO[C@H]21	3.1
CP(C)[C@@]1(Cl)C[C@@H]2[C@@H](S)SCO[C@@H]21	2.2
CP(C)[C@@]1(Cl)C[C@@H]2[C@H](S)SCO[C@@H]21	0.0

**C19H33N3O2 (±0.3 kcal/mol)**

isomer	relative enthalpy (kcal/mol)
O=C(NC1CCCCC1)N[C@@H]1CO[C@@H]2NCCC[C@]23CCCC[C@@H]13	5.9
O=C(NC1CCCCC1)N[C@@H]1CO[C@@H]2NCCC[C@]23CCCC[C@H]13	3.3
O=C(NC1CCCCC1)N[C@@H]1CO[C@@H]2NCCC[C@@]23CCCC[C@H]13	0.0

**C8H14NP (±0.5 kcal/mol)**

isomer	relative enthalpy (kcal/mol)
C#CC/C(CP(C)C)=N/C	49.9
CC#C/C(CP(C)C)=N\C	43.6
CP(C)/C=C/C=C/C=C/N	25.9
CP(C)C[C@@H](C#N)C1CC1	22.0
CP(C)[C@@H]1CC[C@H]1CC#N	17.6
CP(C)[C@@H]1CC[C@@H](C#N)C1	0.0

**C10H16F3NOSi (±0.3 kcal/mol)**

isomer	relative enthalpy (kcal/mol)
C[Si](C)(C)[C@@H]1CCC[C@@]1(C#N)OC(F)(F)F	1.3
C[Si](C)(C)[C@@H]1CCC[C@]1(C#N)OC(F)(F)F	0.0

**C11H13F3N4OS (±0.3 kcal/mol)**

isomer	relative enthalpy (kcal/mol)
O=C(N[C@@]12CCC[C@H]1CSC2)n1cc(C(F)(F)F)nn1	6.4
O=C(N[C@@]12CCC[C@@H]1CSC2)n1cc(C(F)(F)F)nn1	0.0

**C12H17OP (±0.2 kcal/mol)**

isomer	relative enthalpy (kcal/mol)
COc1ccc(C/C=C\P(C)C)cc1	1.1
COc1ccc(C/C=C/P(C)C)cc1	0.0

**C14H16S (±0.7 kcal/mol)**

isomer	relative enthalpy (kcal/mol)
C=CC(C=C)S/C=C/Cc1ccccc1	16.4
C=CC[C@@H](C=C)S/C=C/c1ccccc1	13.6
C=C[C@@H](S/C=C/C(=C)C)c1ccccc1	9.7
CS/C=C/C=C\C=C\Cc1ccccc1	4.6
CS/C=C/C=C/C=C/c1ccc(C)cc1	0.0